## Enthalpies of homolysis (calculated, gas phase, 298.15 K, some bonds left out, ±2 kJ/mol)

### CC(C)(C)C1CCCCC1O

bond: radicals formed; enthalpy of homolysis (kJ/mol)
C-C: methyl radical ([CH3]) + C[C](C)C1CCCCC1O; 350.5
C-C: tert-butyl radical (C[C](C)C) + OC1[CH]CCCC1; 344.7
C-O: CC(C)(C)C1[CH]CCCC1 + hydroxyl radical ([OH]); 393.2
C-H: [CH2]C(C)(C)C1CCCCC1O + hydrogen atom ([H]); 426.8
C-H: CC(C)(C)[C]1CCCCC1O + hydrogen atom ([H]); 405.6
C-H: CC(C)(C)C1[CH]CCCC1O + hydrogen atom ([H]); 410.5
C-H: CC(C)(C)C1C[CH]CCC1O + hydrogen atom ([H]); 414.8
C-H: CC(C)(C)C1CC[CH]CC1O + hydrogen atom ([H]); 412.7
C-H: CC(C)(C)C1CCC[CH]C1O + hydrogen atom ([H]); 416.0
C-H: CC(C)(C)C1CCCC[C]1O + hydrogen atom ([H]); 395.6
O-H: CC(C)(C)C1CCCCC1[O] + hydrogen atom ([H]); 436.2

### CC(C)(C)C1CCCCC1S

C-C: methyl radical ([CH3]) + C[C](C)C1CCCCC1S; 344.5
C-C: tert-butyl radical (C[C](C)C) + SC1[CH]CCCC1; 335.1
C-S: CC(C)(C)C1[CH]CCCC1 + sulfanyl radical ([SH]); 299.8
C-H: [CH2]C(C)(C)C1CCCCC1S + hydrogen atom ([H]); 421.7
C-H: CC(C)(C)[C]1CCCCC1S + hydrogen atom ([H]); 389.3
C-H: CC(C)(C)C1[CH]CCCC1S + hydrogen atom ([H]); 413.2
C-H: CC(C)(C)C1C[CH]CCC1S + hydrogen atom ([H]); 413.9
C-H: CC(C)(C)C1CC[CH]CC1S + hydrogen atom ([H]); 415.3
C-H: CC(C)(C)C1CCC[CH]C1S + hydrogen atom ([H]); 408.7
C-H: CC(C)(C)C1CCCC[C]1S + hydrogen atom ([H]); 388.0
S-H: CC(C)(C)C1CCCCC1[S] + hydrogen atom ([H]); 362.4

### CC(C)(C)C1CCCCC1S(C)(=O)=O

C-C: methyl radical ([CH3]) + C[C](C)C1CCCCC1S(C)(=O)=O; 333.0
C-C: tert-butyl radical (C[C](C)C) + CS(=O)(=O)C1[CH]CCCC1; 327.9
C-S: CC(C)(C)C1[CH]CCCC1 + C[S](=O)=O; 277.4
C-S: CC(C)(C)C1CCCCC1[S](=O)=O + methyl radical ([CH3]); 284.5
C-H: [CH2]C(C)(C)C1CCCCC1S(C)(=O)=O + hydrogen atom ([H]); 426.9
C-H: CC(C)(C)[C]1CCCCC1S(C)(=O)=O + hydrogen atom ([H]); 379.3
C-H: CC(C)(C)C1C[CH]CCC1S(C)(=O)=O + hydrogen atom ([H]); 409.1
C-H: CC(C)(C)C1CCC[CH]C1S(C)(=O)=O + hydrogen atom ([H]); 403.6
C-H: CC(C)(C)C1CCCC[C]1S(C)(=O)=O + hydrogen atom ([H]); 393.8
C-H: [CH2]S(=O)(=O)C1CCCCC1C(C)(C)C + hydrogen atom ([H]); 436.5

### CC(C)(C)C1CCCCC1[N+](=O)[O-]

C-C: methyl radical ([CH3]) + C[C](C)C1CCCCC1[N+](=O)[O-]; 345.6
C-C: tert-butyl radical (C[C](C)C) + O=[N+]([O-])C1[CH]CCCC1; 344.2
C-H: [CH2]C(C)(C)C1CCCCC1[N+](=O)[O-] + hydrogen atom ([H]); 428.9
C-H: CC(C)(C)[C]1CCCCC1[N+](=O)[O-] + hydrogen atom ([H]); 398.7
C-H: CC(C)(C)C1[CH]CCCC1[N+](=O)[O-] + hydrogen atom ([H]); 411.2
C-H: CC(C)(C)C1C[CH]CCC1[N+](=O)[O-] + hydrogen atom ([H]); 417.3
C-H: CC(C)(C)C1CC[CH]CC1[N+](=O)[O-] + hydrogen atom ([H]); 416.0
C-H: CC(C)(C)C1CCC[CH]C1[N+](=O)[O-] + hydrogen atom ([H]); 420.6
C-H: CC(C)(C)C1CCCC[C]1[N+](=O)[O-] + hydrogen atom ([H]); 395.2
C-N: CC(C)(C)C1[CH]CCCC1 + O=[N+][O-]; 255.9

### CC(C)C1CCCCC1Br

C-C: methyl radical ([CH3]) + C[CH]C1CCCCC1Br; 364.7
C-C: isopropyl radical (C[CH]C) + BrC1[CH]CCCC1; 346.3
C-Br: CC(C)C1[CH]CCCC1 + bromine atom ([Br]); 302.0
C-H: [CH2]C(C)C1CCCCC1Br + hydrogen atom ([H]); 424.2
C-H: C[C](C)C1CCCCC1Br + hydrogen atom ([H]); 400.8
C-H: CC(C)[C]1CCCCC1Br + hydrogen atom ([H]); 385.8
C-H: CC(C)C1[CH]CCCC1Br + hydrogen atom ([H]); 413.3
C-H: CC(C)C1C[CH]CCC1Br + hydrogen atom ([H]); 413.1
C-H: CC(C)C1CC[CH]CC1Br + hydrogen atom ([H]); 416.3
C-H: CC(C)C1CCC[CH]C1Br + hydrogen atom ([H]); 401.6
C-H: CC(C)C1CCCC[C]1Br + hydrogen atom ([H]); 407.7

### CC(C)C1CCCCC1C(C)(C)C

C-C: methyl radical ([CH3]) + C[CH]C1CCCCC1C(C)(C)C; 348.0
C-C: isopropyl radical (C[CH]C) + CC(C)(C)C1[CH]CCCC1; 328.9
C-C: CC(C)C1[CH]CCCC1 + tert-butyl radical (C[C](C)C); 320.4
C-C: C[C](C)C1CCCCC1C(C)C + methyl radical ([CH3]); 331.1
C-H: [CH2]C(C)C1CCCCC1C(C)(C)C + hydrogen atom ([H]); 421.2
C-H: C[C](C)C1CCCCC1C(C)(C)C + hydrogen atom ([H]); 385.5
C-H: CC(C)[C]1CCCCC1C(C)(C)C + hydrogen atom ([H]); 396.8
C-H: CC(C)C1[CH]CCCC1C(C)(C)C + hydrogen atom ([H]); 406.6
C-H: CC(C)C1CC[CH]CC1C(C)(C)C + hydrogen atom ([H]); 405.0
C-H: CC(C)C1CCCC[C]1C(C)(C)C + hydrogen atom ([H]); 386.3
C-H: [CH2]C(C)(C)C1CCCCC1C(C)C + hydrogen atom ([H]); 413.9

### CC(C)C1CCCCC1C(N)=O

C-C: methyl radical ([CH3]) + C[CH]C1CCCCC1C(N)=O; 362.4
C-C: isopropyl radical (C[CH]C) + NC(=O)C1[CH]CCCC1; 360.2
C-C: CC(C)C1[CH]CCCC1 + N[C]=O; 361.2
C-N: CC(C)C1CCCCC1[C]=O + amino radical ([NH2]); 411.7
C-H: [CH2]C(C)C1CCCCC1C(N)=O + hydrogen atom ([H]); 423.2
C-H: C[C](C)C1CCCCC1C(N)=O + hydrogen atom ([H]); 400.8
C-H: CC(C)[C]1CCCCC1C(N)=O + hydrogen atom ([H]); 408.6
C-H: CC(C)C1[CH]CCCC1C(N)=O + hydrogen atom ([H]); 411.9
C-H: CC(C)C1C[CH]CCC1C(N)=O + hydrogen atom ([H]); 415.4
C-H: CC(C)C1CC[CH]CC1C(N)=O + hydrogen atom ([H]); 414.0
C-H: CC(C)C1CCC[CH]C1C(N)=O + hydrogen atom ([H]); 417.7
C-H: CC(C)C1CCCC[C]1C(N)=O + hydrogen atom ([H]); 388.3
N-H: CC(C)C1CCCCC1C([NH])=O + hydrogen atom ([H]); 469.1

### CC(C)C1CCCCC1C=O

C-C: methyl radical ([CH3]) + C[CH]C1CCCCC1C=O; 362.3
C-C: isopropyl radical (C[CH]C) + O=CC1[CH]CCCC1; 357.3
C-C: CC(C)C1[CH]CCCC1 + formyl radical ([CH]=O); 343.7
C-H: [CH2]C(C)C1CCCCC1C=O + hydrogen atom ([H]); 422.3
C-H: C[C](C)C1CCCCC1C=O + hydrogen atom ([H]); 399.2
C-H: CC(C)[C]1CCCCC1C=O + hydrogen atom ([H]); 404.9
C-H: CC(C)C1[CH]CCCC1C=O + hydrogen atom ([H]); 412.8
C-H: CC(C)C1C[CH]CCC1C=O + hydrogen atom ([H]); 414.7
C-H: CC(C)C1CC[CH]CC1C=O + hydrogen atom ([H]); 414.7
C-H: CC(C)C1CCC[CH]C1C=O + hydrogen atom ([H]); 416.4
C-H: CC(C)C1CCCC[C]1C=O + hydrogen atom ([H]); 370.7
C-H: CC(C)C1CCCCC1[C]=O + hydrogen atom ([H]); 370.8